Computed reaction thermochemistry (gas phase, 298.15 K, ±0.8 kcal/mol):

reaction: type; ΔH (kcal/mol); ΔG (kcal/mol)
CC(=O)CC1CCC(OC(F)(F)F)CC1 + hydrogen cyanide (C#N) = CC(O)(C#N)CC1CCC(OC(F)(F)F)CC1: addition of hydrogen cyanide to the carbonyl group; -8.9; 3.4
CC(=O)CC1CCC(OC(F)(F)F)CC1 + hydrogen ([H][H]) = CC(O)CC1CCC(OC(F)(F)F)CC1: hydrogenation of the C=O bond; -13.1; -3.9
COOCc1ccncc1 + nitric acid (O[N+](=O)[O-]) = COOCc1ccncc1[N+](=O)[O-] + water (O): nitration of the aromatic ring with nitric acid; -27.6; -25.8
COOCc1ccncc1 + nitric acid (O[N+](=O)[O-]) = COOCc1ccnc([N+](=O)[O-])c1 + water (O): nitration of the aromatic ring with nitric acid; -28.9; -27.6
CSC1CCCC(C#N)N1 + chlorine (ClCl) = CSC1CC(Cl)CC(C#N)N1 + hydrogen chloride (Cl): chlorination of a saturated carbon; -31.0; -30.3
CSC1CCCC(C#N)N1 + chlorine (ClCl) = CSC1(Cl)CCCC(C#N)N1 + hydrogen chloride (Cl): chlorination of a saturated carbon; -32.9; -32.1
C=C(C)C1(C)OCCO1 + 1,3-butadiene (C=CC=C) = CC1(C2(C)OCCO2)CC=CCC1: Diels-Alder reaction with 1,3-butadiene; -38.0; -22.2
C=C(C)C1(C)OCCO1 + hydrogen ([H][H]) = CC(C)C1(C)OCCO1: hydrogenation of the C=C bond; -29.1; -19.9
C=Cc1cc2cccc(Br)c2[nH]1 + hydrogen bromide (Br) = CC(Br)c1cc2cccc(Br)c2[nH]1: addition of hydrogen bromide to the C=C bond; -15.5; -4.4
C=Cc1cc2cccc(Br)c2[nH]1 + chlorine (ClCl) = C=Cc1cc2cc(Cl)cc(Br)c2[nH]1 + hydrogen chloride (Cl): chlorination of the aromatic ring; -28.6; -28.1
CC(=O)Nc1cnn(C(F)(F)F)c1 + chlorine (ClCl) = O=C(CCl)Nc1cnn(C(F)(F)F)c1 + hydrogen chloride (Cl): chlorination of a saturated carbon; -26.6; -25.3
CC(=O)Nc1cnn(C(F)(F)F)c1 + water (O) = acetic acid (CC(=O)O) + Nc1cnn(C(F)(F)F)c1: hydrolysis of the C(=O)-N bond; 4.5; 2.8